# Bond strengths (calculated, isolated molecules, 298.15 K, ±0.5 kcal/mol)

## CSc1ccc(C=O)nc1

{"bond": "C-H", "radicals_formed": "CSc1c[c]c(C=O)nc1 + [H]", "bond_dissociation_enthalpy_kcal_per_mol": 114.8}
{"bond": "C-H", "radicals_formed": "CSc1[c]cc(C=O)nc1 + [H]", "bond_dissociation_enthalpy_kcal_per_mol": 111.8}
{"bond": "C-H", "radicals_formed": "CSc1[c]nc(C=O)cc1 + [H]", "bond_dissociation_enthalpy_kcal_per_mol": 106.8}
{"bond": "C-C", "radicals_formed": "CSc1cc[c]nc1 + [CH]=O", "bond_dissociation_enthalpy_kcal_per_mol": 95.2}
{"bond": "C-H", "radicals_formed": "[CH2]Sc1ccc(C=O)nc1 + [H]", "bond_dissociation_enthalpy_kcal_per_mol": 94.6}
{"bond": "C-H", "radicals_formed": "CSc1ccc([C]=O)nc1 + [H]", "bond_dissociation_enthalpy_kcal_per_mol": 93.3}
{"bond": "C-S", "radicals_formed": "C[S] + O=Cc1cc[c]cn1", "bond_dissociation_enthalpy_kcal_per_mol": 87.4}
{"bond": "C-S", "radicals_formed": "[CH3] + O=Cc1ccc([S])cn1", "bond_dissociation_enthalpy_kcal_per_mol": 69.0}

## CSc1ccc(CN)cn1

{"bond": "C-H", "radicals_formed": "CSc1[c]cc(CN)cn1 + [H]", "bond_dissociation_enthalpy_kcal_per_mol": 113.2}
{"bond": "C-H", "radicals_formed": "CSc1c[c]c(CN)cn1 + [H]", "bond_dissociation_enthalpy_kcal_per_mol": 112.2}
{"bond": "C-H", "radicals_formed": "CSc1ccc(CN)[c]n1 + [H]", "bond_dissociation_enthalpy_kcal_per_mol": 107.5}
{"bond": "N-H", "radicals_formed": "CSc1ccc(C[NH])cn1 + [H]", "bond_dissociation_enthalpy_kcal_per_mol": 100.4}
{"bond": "C-C", "radicals_formed": "CSc1cc[c]cn1 + [CH2]N", "bond_dissociation_enthalpy_kcal_per_mol": 96.9}
{"bond": "C-H", "radicals_formed": "[CH2]Sc1ccc(CN)cn1 + [H]", "bond_dissociation_enthalpy_kcal_per_mol": 94.5}
{"bond": "C-S", "radicals_formed": "C[S] + NCc1cc[c]nc1", "bond_dissociation_enthalpy_kcal_per_mol": 84.5}
{"bond": "C-H", "radicals_formed": "CSc1ccc([CH]N)cn1 + [H]", "bond_dissociation_enthalpy_kcal_per_mol": 80.4}
{"bond": "C-S", "radicals_formed": "[CH3] + NCc1ccc([S])nc1", "bond_dissociation_enthalpy_kcal_per_mol": 73.2}
{"bond": "C-N", "radicals_formed": "[CH2]c1ccc(SC)nc1 + [NH2]", "bond_dissociation_enthalpy_kcal_per_mol": 72.8}

## CSc1ccc(Cc2ccccc2)cn1

{"bond": "C-H", "radicals_formed": "CSc1[c]cc(Cc2ccccc2)cn1 + [H]", "bond_dissociation_enthalpy_kcal_per_mol": 113.3}
{"bond": "C-H", "radicals_formed": "CSc1ccc(Cc2cc[c]cc2)cn1 + [H]", "bond_dissociation_enthalpy_kcal_per_mol": 112.9}
{"bond": "C-H", "radicals_formed": "CSc1ccc(Cc2[c]cccc2)cn1 + [H]", "bond_dissociation_enthalpy_kcal_per_mol": 112.6}
{"bond": "C-H", "radicals_formed": "CSc1ccc(Cc2c[c]ccc2)cn1 + [H]", "bond_dissociation_enthalpy_kcal_per_mol": 112.6}
{"bond": "C-H", "radicals_formed": "CSc1c[c]c(Cc2ccccc2)cn1 + [H]", "bond_dissociation_enthalpy_kcal_per_mol": 112.4}
{"bond": "C-H", "radicals_formed": "CSc1ccc(Cc2ccccc2)[c]n1 + [H]", "bond_dissociation_enthalpy_kcal_per_mol": 107.5}
{"bond": "C-H", "radicals_formed": "[CH2]Sc1ccc(Cc2ccccc2)cn1 + [H]", "bond_dissociation_enthalpy_kcal_per_mol": 94.6}
{"bond": "C-C", "radicals_formed": "CSc1cc[c]cn1 + [CH2]c1ccccc1", "bond_dissociation_enthalpy_kcal_per_mol": 92.2}
{"bond": "C-C", "radicals_formed": "[CH2]c1ccc(SC)nc1 + [c]1ccccc1", "bond_dissociation_enthalpy_kcal_per_mol": 90.1}
{"bond": "C-S", "radicals_formed": "C[S] + [c]1ccc(Cc2ccccc2)cn1", "bond_dissociation_enthalpy_kcal_per_mol": 84.6}
{"bond": "C-H", "radicals_formed": "CSc1ccc([CH]c2ccccc2)cn1 + [H]", "bond_dissociation_enthalpy_kcal_per_mol": 82.6}
{"bond": "C-S", "radicals_formed": "[CH3] + [S]c1ccc(Cc2ccccc2)cn1", "bond_dissociation_enthalpy_kcal_per_mol": 73.2}

## CSc1ccc(F)cn1

{"bond": "C-F", "radicals_formed": "CSc1cc[c]cn1 + [F]", "bond_dissociation_enthalpy_kcal_per_mol": 125.5}
{"bond": "C-H", "radicals_formed": "CSc1c[c]c(F)cn1 + [H]", "bond_dissociation_enthalpy_kcal_per_mol": 114.7}
{"bond": "C-H", "radicals_formed": "CSc1[c]cc(F)cn1 + [H]", "bond_dissociation_enthalpy_kcal_per_mol": 113.5}
{"bond": "C-H", "radicals_formed": "CSc1ccc(F)[c]n1 + [H]", "bond_dissociation_enthalpy_kcal_per_mol": 108.7}
{"bond": "C-H", "radicals_formed": "[CH2]Sc1ccc(F)cn1 + [H]", "bond_dissociation_enthalpy_kcal_per_mol": 94.7}
{"bond": "C-S", "radicals_formed": "C[S] + Fc1cc[c]nc1", "bond_dissociation_enthalpy_kcal_per_mol": 84.7}
{"bond": "C-S", "radicals_formed": "[CH3] + Fc1ccc([S])nc1", "bond_dissociation_enthalpy_kcal_per_mol": 73.1}

## CSc1ccc(N)cn1

{"bond": "C-H", "radicals_formed": "CSc1[c]cc(N)cn1 + [H]", "bond_dissociation_enthalpy_kcal_per_mol": 113.2}
{"bond": "C-H", "radicals_formed": "CSc1c[c]c(N)cn1 + [H]", "bond_dissociation_enthalpy_kcal_per_mol": 112.6}
{"bond": "C-H", "radicals_formed": "CSc1ccc(N)[c]n1 + [H]", "bond_dissociation_enthalpy_kcal_per_mol": 107.0}
{"bond": "C-N", "radicals_formed": "CSc1cc[c]cn1 + [NH2]", "bond_dissociation_enthalpy_kcal_per_mol": 104.0}
{"bond": "C-H", "radicals_formed": "[CH2]Sc1ccc(N)cn1 + [H]", "bond_dissociation_enthalpy_kcal_per_mol": 94.2}
{"bond": "N-H", "radicals_formed": "CSc1ccc([NH])cn1 + [H]", "bond_dissociation_enthalpy_kcal_per_mol": 88.2}
{"bond": "C-S", "radicals_formed": "C[S] + Nc1cc[c]nc1", "bond_dissociation_enthalpy_kcal_per_mol": 84.4}
{"bond": "C-S", "radicals_formed": "[CH3] + Nc1ccc([S])nc1", "bond_dissociation_enthalpy_kcal_per_mol": 69.3}

## CSc1ccc(N)nc1

{"bond": "C-H", "radicals_formed": "CSc1[c]cc(N)nc1 + [H]", "bond_dissociation_enthalpy_kcal_per_mol": 112.7}
{"bond": "C-H", "radicals_formed": "CSc1c[c]c(N)nc1 + [H]", "bond_dissociation_enthalpy_kcal_per_mol": 112.5}
{"bond": "C-H", "radicals_formed": "CSc1[c]nc(N)cc1 + [H]", "bond_dissociation_enthalpy_kcal_per_mol": 107.4}
{"bond": "C-N", "radicals_formed": "CSc1cc[c]nc1 + [NH2]", "bond_dissociation_enthalpy_kcal_per_mol": 105.4}
{"bond": "C-H", "radicals_formed": "[CH2]Sc1ccc(N)nc1 + [H]", "bond_dissociation_enthalpy_kcal_per_mol": 94.2}
{"bond": "N-H", "radicals_formed": "CSc1ccc([NH])nc1 + [H]", "bond_dissociation_enthalpy_kcal_per_mol": 92.3}
{"bond": "C-S", "radicals_formed": "C[S] + Nc1cc[c]cn1", "bond_dissociation_enthalpy_kcal_per_mol": 87.5}
{"bond": "C-S", "radicals_formed": "[CH3] + Nc1ccc([S])cn1", "bond_dissociation_enthalpy_kcal_per_mol": 63.6}

## CSc1ccc(NC(C)=O)cn1

{"bond": "C-H", "radicals_formed": "CSc1[c]cc(NC(C)=O)cn1 + [H]", "bond_dissociation_enthalpy_kcal_per_mol": 113.4}
{"bond": "C-H", "radicals_formed": "CSc1c[c]c(NC(C)=O)cn1 + [H]", "bond_dissociation_enthalpy_kcal_per_mol": 113.1}
{"bond": "C-N", "radicals_formed": "CSc1cc[c]cn1 + CC([NH])=O", "bond_dissociation_enthalpy_kcal_per_mol": 110.2}
{"bond": "C-H", "radicals_formed": "CSc1ccc(NC(C)=O)[c]n1 + [H]", "bond_dissociation_enthalpy_kcal_per_mol": 106.4}
{"bond": "C-H", "radicals_formed": "[CH2]C(=O)Nc1ccc(SC)nc1 + [H]", "bond_dissociation_enthalpy_kcal_per_mol": 97.9}
{"bond": "C-H", "radicals_formed": "[CH2]Sc1ccc(NC(C)=O)cn1 + [H]", "bond_dissociation_enthalpy_kcal_per_mol": 94.4}
{"bond": "N-H", "radicals_formed": "CSc1ccc([N]C(C)=O)cn1 + [H]", "bond_dissociation_enthalpy_kcal_per_mol": 93.7}
{"bond": "C-C", "radicals_formed": "CSc1ccc(N[C]=O)cn1 + [CH3]", "bond_dissociation_enthalpy_kcal_per_mol": 88.4}
{"bond": "C-S", "radicals_formed": "C[S] + CC(=O)Nc1cc[c]nc1", "bond_dissociation_enthalpy_kcal_per_mol": 84.9}
{"bond": "C-N", "radicals_formed": "CSc1ccc([NH])cn1 + C[C]=O", "bond_dissociation_enthalpy_kcal_per_mol": 80.8}
{"bond": "C-S", "radicals_formed": "[CH3] + CC(=O)Nc1ccc([S])nc1", "bond_dissociation_enthalpy_kcal_per_mol": 71.3}

## CSc1ccc(OC(C)=O)cn1

{"bond": "C-H", "radicals_formed": "CSc1[c]cc(OC(C)=O)cn1 + [H]", "bond_dissociation_enthalpy_kcal_per_mol": 113.4}
{"bond": "C-H", "radicals_formed": "CSc1c[c]c(OC(C)=O)cn1 + [H]", "bond_dissociation_enthalpy_kcal_per_mol": 113.4}
{"bond": "C-H", "radicals_formed": "CSc1ccc(OC(C)=O)[c]n1 + [H]", "bond_dissociation_enthalpy_kcal_per_mol": 108.5}
{"bond": "C-O", "radicals_formed": "CSc1cc[c]cn1 + CC([O])=O", "bond_dissociation_enthalpy_kcal_per_mol": 100.0}
{"bond": "C-H", "radicals_formed": "[CH2]C(=O)Oc1ccc(SC)nc1 + [H]", "bond_dissociation_enthalpy_kcal_per_mol": 98.4}
{"bond": "C-H", "radicals_formed": "[CH2]Sc1ccc(OC(C)=O)cn1 + [H]", "bond_dissociation_enthalpy_kcal_per_mol": 94.6}
{"bond": "C-C", "radicals_formed": "CSc1ccc(O[C]=O)cn1 + [CH3]", "bond_dissociation_enthalpy_kcal_per_mol": 94.6}
{"bond": "C-S", "radicals_formed": "C[S] + CC(=O)Oc1cc[c]nc1", "bond_dissociation_enthalpy_kcal_per_mol": 84.8}
{"bond": "C-S", "radicals_formed": "[CH3] + CC(=O)Oc1ccc([S])nc1", "bond_dissociation_enthalpy_kcal_per_mol": 73.1}
{"bond": "C-O", "radicals_formed": "CSc1ccc([O])cn1 + C[C]=O", "bond_dissociation_enthalpy_kcal_per_mol": 72.3}